Conformers (calculated, gas phase, atoms numbered as in the SMILES, hydrogens last, ±0.1 kcal/mol):

O=C(CCl)O/N=C/S:

conformer  shape                                                                      energy above the lowest (kcal/mol)
1          O1-C2-C3-Cl4 129°; O1-C2-O5-N6 0°; C2-O5-N6-C7 -174°; N6-C7-S8-H12 0°      0.00
2          O1-C2-C3-Cl4 0°; O1-C2-O5-N6 0°; C2-O5-N6-C7 180°; N6-C7-S8-H12 0°         0.04
3          O1-C2-C3-Cl4 0°; O1-C2-O5-N6 -180°; C2-O5-N6-C7 -179°; N6-C7-S8-H12 0°     0.08
4          O1-C2-C3-Cl4 107°; O1-C2-O5-N6 175°; C2-O5-N6-C7 173°; N6-C7-S8-H12 2°     0.34
5          O1-C2-C3-Cl4 0°; O1-C2-O5-N6 -180°; C2-O5-N6-C7 -180°; N6-C7-S8-H12 -178°  0.92

O=C(CCl)O/N=C\S:

conformer  shape                                                                   energy above the lowest (kcal/mol)
1          O1-C2-C3-Cl4 0°; O1-C2-O5-N6 -180°; C2-O5-N6-C7 180°; N6-C7-S8-H12 0°   0.00
2          O1-C2-C3-Cl4 150°; O1-C2-O5-N6 3°; C2-O5-N6-C7 -168°; N6-C7-S8-H12 1°   0.35
3          O1-C2-C3-Cl4 105°; O1-C2-O5-N6 174°; C2-O5-N6-C7 175°; N6-C7-S8-H12 0°  0.56
4          O1-C2-C3-Cl4 0°; O1-C2-O5-N6 180°; C2-O5-N6-C7 180°; N6-C7-S8-H12 180°  0.86
5          O1-C2-C3-Cl4 -1°; O1-C2-O5-N6 0°; C2-O5-N6-C7 180°; N6-C7-S8-H12 180°   1.12

NNc1cc(NCc2ccc3nc[nH]c3c2)nnn1:

conformer  shape                                                                                      energy above the lowest (kcal/mol)
1          H20-N1-N2-C3 81°; N1-N2-C3-C4 167°; C4-C5-N6-C7 -164°; C5-N6-C7-C8 77°; N6-C7-C8-C9 87°    0.00
2          H20-N1-N2-C3 -140°; N1-N2-C3-C4 19°; C4-C5-N6-C7 -172°; C5-N6-C7-C8 179°; N6-C7-C8-C9 68°  0.86
3          H20-N1-N2-C3 40°; N1-N2-C3-C4 18°; C4-C5-N6-C7 174°; C5-N6-C7-C8 -178°; N6-C7-C8-C9 84°    1.32
4          H20-N1-N2-C3 32°; N1-N2-C3-C4 -167°; C4-C5-N6-C7 170°; C5-N6-C7-C8 -179°; N6-C7-C8-C9 96°  1.46

C#Cc1cccc(C(=O)COC)c1:

conformer  shape                                                        energy above the lowest (kcal/mol)
1          C6-C7-C8-O9 8°; C7-C8-C10-O11 48°; C8-C10-O11-C12 67°        0.00
2          C6-C7-C8-O9 170°; C7-C8-C10-O11 -48°; C8-C10-O11-C12 -66°    0.09
3          C6-C7-C8-O9 0°; C7-C8-C10-O11 177°; C8-C10-O11-C12 76°       0.43
4          C6-C7-C8-O9 -180°; C7-C8-C10-O11 -178°; C8-C10-O11-C12 -75°  0.69
5          C6-C7-C8-O9 -167°; C7-C8-C10-O11 49°; C8-C10-O11-C12 174°    1.08

CC(=O)C(F)(F)C1(CCCc2cnc3c(c2)CCCC3)CCC1:

conformer  shape                                                                                          energy above the lowest (kcal/mol)
1          C1-C2-C4-F5 111°; C2-C4-C7-C8 53°; C4-C7-C8-C9 72°; C7-C8-C9-C10 -167°; C8-C9-C10-C11 72°      0.00
2          C1-C2-C4-F5 -36°; C2-C4-C7-C8 57°; C4-C7-C8-C9 59°; C7-C8-C9-C10 158°; C8-C9-C10-C11 -66°      0.90
3          C1-C2-C4-F5 70°; C2-C4-C7-C8 63°; C4-C7-C8-C9 -177°; C7-C8-C9-C10 -178°; C8-C9-C10-C11 -178°   2.43
4          C1-C2-C4-F5 133°; C2-C4-C7-C8 162°; C4-C7-C8-C9 60°; C7-C8-C9-C10 172°; C8-C9-C10-C11 -179°    2.86
5          C1-C2-C4-F5 -50°; C2-C4-C7-C8 179°; C4-C7-C8-C9 -180°; C7-C8-C9-C10 -178°; C8-C9-C10-C11 -63°  2.96

CC(=O)N[C@@H](C)Oc1nnno1:

conformer  shape                                                                    energy above the lowest (kcal/mol)
1          C1-C2-N4-C5 172°; C2-N4-C5-C6 150°; N4-C5-O7-C8 -55°; C5-O7-C8-N9 4°     0.00
2          C1-C2-N4-C5 172°; C2-N4-C5-C6 162°; N4-C5-O7-C8 155°; C5-O7-C8-N9 5°     0.95
3          C1-C2-N4-C5 -169°; C2-N4-C5-C6 -49°; N4-C5-O7-C8 65°; C5-O7-C8-N9 -1°    1.42
4          C1-C2-N4-C5 -12°; C2-N4-C5-C6 165°; N4-C5-O7-C8 156°; C5-O7-C8-N9 -1°    2.32
5          C1-C2-N4-C5 173°; C2-N4-C5-C6 159°; N4-C5-O7-C8 154°; C5-O7-C8-N9 -179°  3.76